Conformers (computed, gas phase, atoms numbered as in the SMILES, hydrogens last, ±0.4 kJ/mol)

**C[C@H]1CCC[C@@H](C2CC2)O1**

conformer: shape, energy above the lowest (kJ/mol)
1: C5-C6-C7-C8 -86°; C1 on C2 equatorial; C7 on C6 equatorial, 0.00
2: C5-C6-C7-C8 84°; C1 on C2 equatorial; C7 on C6 equatorial, 0.36
3: C5-C6-C7-C8 44°; C1 on C2 equatorial; C7 on C6 equatorial, 6.55
4: C5-C6-C7-C8 -90°, 23.69
5: C5-C6-C7-C8 159°, 24.03

**FC(F)CCC1CC1**

1: F1-C2-C4-C5 62°; C2-C4-C5-C6 63°; C4-C5-C6-C7 -159°, 0.00
2: F1-C2-C4-C5 -179°; C2-C4-C5-C6 179°; C4-C5-C6-C7 -154°, 0.93
3: F1-C2-C4-C5 -61°; C2-C4-C5-C6 -63°; C4-C5-C6-C7 -77°, 2.07
4: F1-C2-C4-C5 63°; C2-C4-C5-C6 -74°; C4-C5-C6-C7 -149°, 5.27
5: F1-C2-C4-C5 -77°; C2-C4-C5-C6 64°; C4-C5-C6-C7 -163°, 6.98

**CC(C)C(O)(O)C[Si](C)(C)C**

1: C1-C2-C4-O5 62°; C2-C4-O5-H19 -179°; C2-C4-O6-H20 -57°; C2-C4-C7-Si8 -167°; C4-C7-Si8-C9 -160°, 0.00
2: C1-C2-C4-O5 178°; C2-C4-O5-H19 58°; C2-C4-O6-H20 179°; C2-C4-C7-Si8 165°; C4-C7-Si8-C9 162°, 1.13
3: C1-C2-C4-O5 -60°; C2-C4-O5-H19 -177°; C2-C4-O6-H20 -62°; C2-C4-C7-Si8 -57°; C4-C7-Si8-C9 -162°, 3.66

**CP(C)c1ccnc(-c2ccc([N+](=O)[O-])cc2)n1**

1: C1-P2-C4-C5 29°; N7-C8-C9-C10 -179°; C11-C12-N13-O14 1°, 0.00
2: C1-P2-C4-C5 60°; N7-C8-C9-C10 -3°; C11-C12-N13-O14 -179°, 0.79
3: C1-P2-C4-C5 132°; N7-C8-C9-C10 -1°; C11-C12-N13-O14 0°, 2.14